# Geometry and vibrations of N#C[C@](N)(CC(N)=O)B(O)O, C4H8BN3O3, computed (gas phase, Å, at the energy minimum)

19
N#C[C@](N)(CC(N)=O)B(O)O C4H8BN3O3
H 2.723 -1.482 1.264
H 3.086 -1.910 -0.373
O -1.156 0.843 -2.248
B -1.165 0.171 -1.074
H -2.442 -1.139 -1.711
N -1.584 1.152 1.158
H -2.283 0.424 1.227
C -0.491 0.687 0.302
O -2.000 -0.892 -0.896
H -1.255 1.366 2.092
H 0.888 -0.100 1.806
C 1.288 -1.002 -0.129
N 1.094 2.698 -0.276
N 2.440 -1.553 0.307
O 0.972 -0.971 -1.308
H -0.329 -1.241 1.213
C 0.353 -0.441 0.918
H -0.523 1.562 -2.280
C 0.386 1.827 0.007

Frequencies (harmonic, cm-1): 48, 78, 94, 121, 136, 198, 231, 241, 249, 299, 331, 375, 431, 435, 494, 520, 529, 566, 571, 613, 651, 666, 718, 845, 868, 893, 1007, 1034, 1046, 1101, 1108, 1158, 1207, 1282, 1308, 1391, 1431, 1450, 1469, 1633, 1657, 1753, 2280, 3046, 3101, 3495, 3591, 3608, 3750, 3861, 3862
Zero-point energy: 375.8 kJ/mol
Entropy at 298.15 K (vibrations below 60 cm^-1 counted as 60): 449.5 J/(mol K)
Rotational constants (GHz): 1.325, 0.996, 0.852